Distorted molecules, calculated positions (Å), relaxed positions (Å), forces (eV/Å, ±0.009) and work on the way back, half of force times distance (eV). Atoms in the order of the SMILES, hydrogens last

CC(C)(C)/C=C/[C@H](C=O)[N+](=O)[O-]:

atom x y z x0 y0 z0 Fx Fy Fz work
C1 -0.93 1.96 0.13 -0.93 1.96 0.13 -0.04 0.05 -0.01 0.00
C2 0.04 1.27 -0.81 0.04 1.27 -0.81 -0.04 0.02 0.10 0.00
C3 -0.58 1.18 -2.21 -0.58 1.18 -2.21 0.00 -0.01 -0.01 0.00
C4 1.35 2.07 -0.89 1.35 2.07 -0.89 0.02 0.00 -0.01 0.00
C5 0.38 -0.13 -0.36 0.38 -0.13 -0.36 0.20 -0.47 0.03 0.00
C6 -0.11 -0.76 0.70 -0.11 -0.76 0.70 -1.89 2.92 0.87 0.00
C7 0.03 -2.06 1.22 0.27 -2.17 1.02 9.22 -4.62 -6.99 2.06
C8 -0.95 -3.08 0.92 -0.95 -3.08 0.92 -2.94 -0.35 1.55 0.00
O9 -1.12 -3.78 -0.04 -1.12 -3.78 -0.04 0.79 0.43 -0.03 0.00
N10 0.78 -2.24 2.44 0.78 -2.24 2.44 -1.04 0.55 1.65 0.00
O11 1.93 -2.62 2.61 1.93 -2.62 2.61 -0.61 0.14 -0.82 0.00
O12 -0.01 -1.92 3.31 -0.01 -1.92 3.31 -0.19 0.15 2.09 0.00
H13 -1.88 1.43 0.19 -1.88 1.43 0.19 0.02 0.00 0.01 0.00
H14 -1.13 2.97 -0.22 -1.13 2.97 -0.22 0.01 -0.01 -0.01 0.00
H15 -0.51 2.04 1.14 -0.51 2.04 1.14 0.00 -0.01 0.00 0.00
H16 -0.78 2.18 -2.59 -0.78 2.18 -2.59 0.01 -0.02 0.02 0.00
H17 -1.52 0.62 -2.19 -1.52 0.62 -2.19 0.00 0.00 0.00 0.00
H18 0.09 0.68 -2.91 0.09 0.68 -2.91 0.00 0.00 0.00 0.00
H19 1.81 2.15 0.09 1.81 2.15 0.09 -0.01 0.00 0.00 0.00
H20 1.15 3.07 -1.26 1.15 3.07 -1.26 -0.01 -0.02 0.01 0.00
H21 2.05 1.59 -1.57 2.05 1.59 -1.57 0.00 0.00 0.00 0.00
H22 1.09 -0.66 -1.00 1.09 -0.66 -1.00 0.00 -0.09 0.01 0.00
H23 -0.82 -0.30 1.38 -0.82 -0.30 1.38 -0.23 1.12 -0.26 0.00
H24 1.06 -2.54 0.38 1.06 -2.54 0.38 -2.60 1.10 1.70 0.00
H25 -1.66 -3.02 1.75 -1.66 -3.02 1.75 -0.67 -0.87 0.09 0.00

Sum of the work: 2.06 eV. Energy above the relaxed shape: 2.45 eV

CO[C@H](N)C(=O)NCC(=O)O:

atom x y z x0 y0 z0 Fx Fy Fz work
C1 -0.45 -0.45 3.17 -0.42 -0.45 3.15 1.39 1.74 -1.20 0.03
O2 -0.04 -0.38 1.77 -0.02 -0.42 1.79 0.41 -1.07 1.27 0.04
C3 -0.64 0.60 1.04 -0.68 0.58 1.05 -3.02 -0.15 0.97 0.07
N4 -2.12 0.32 0.93 -2.09 0.30 0.94 2.07 -0.55 0.77 0.04
C5 0.00 0.71 -0.28 0.00 0.67 -0.31 1.10 -0.78 -2.32 0.05
O6 -0.39 1.49 -1.16 -0.38 1.51 -1.13 -0.05 0.18 0.63 0.01
N7 0.96 -0.21 -0.57 0.99 -0.20 -0.56 -0.19 1.08 -0.52 0.00
C8 1.74 -0.17 -1.81 1.75 -0.17 -1.79 0.44 -0.98 1.14 0.01
C9 0.97 -0.75 -2.96 0.98 -0.73 -2.99 -1.17 0.01 -1.80 0.02
O10 1.36 -1.66 -3.65 1.39 -1.66 -3.64 0.26 0.09 0.56 0.01
O11 -0.21 -0.15 -3.28 -0.16 -0.11 -3.28 0.57 1.72 2.16 0.05
H12 -1.48 -0.64 3.27 -1.49 -0.66 3.24 -1.15 -0.24 -0.01 0.01
H13 -0.18 0.52 3.63 -0.20 0.51 3.63 -0.29 -0.41 -0.08 0.00
H14 0.15 -1.20 3.62 0.16 -1.23 3.63 0.37 -0.67 0.19 0.01
H15 -0.60 1.55 1.55 -0.57 1.56 1.53 0.26 0.71 0.13 0.01
H16 -2.25 -0.49 0.34 -2.25 -0.48 0.32 -0.13 -0.05 -0.24 0.00
H17 -2.58 1.10 0.54 -2.57 1.10 0.55 -0.53 0.82 -0.62 -0.01
H18 1.22 -0.82 0.16 1.22 -0.85 0.17 0.26 -0.61 0.69 0.01
H19 2.66 -0.78 -1.69 2.64 -0.77 -1.67 -0.80 0.44 0.03 0.01
H20 2.04 0.85 -2.00 2.03 0.86 -2.01 0.00 0.57 -0.27 0.00
H21 -0.34 0.66 -2.60 -0.31 0.62 -2.65 0.21 -1.85 -1.46 0.08

Sum of the work: 0.46 eV. Energy above the relaxed shape: 0.45 eV